# Calculated conformers (gas phase, atoms numbered as in the SMILES, hydrogens last, ±0.1 kcal/mol)

## CO[C@H]1C[C@H](C(C)=O)OC[C@@]1(C)Br

conformer: shape, energy above the lowest (kcal/mol)
- 1: C1-O2-C3-C4 89°; C4-C5-C6-C7 -142°; O2 on C3 axial; C6 on C5 equatorial; C12 on C11 axial; Br13 on C11 equatorial, 0.00
- 2: C1-O2-C3-C4 71°; C4-C5-C6-C7 -168°; O2 on C3 equatorial; C6 on C5 axial; C12 on C11 equatorial; Br13 on C11 axial, 1.35
- 3: C1-O2-C3-C4 98°; C4-C5-C6-C7 87°; O2 on C3 axial; C6 on C5 equatorial; C12 on C11 axial; Br13 on C11 equatorial, 3.10
- 4: C1-O2-C3-C4 75°; C4-C5-C6-C7 81°; O2 on C3 equatorial; C6 on C5 axial; C12 on C11 equatorial; Br13 on C11 axial, 3.48

## CO[C@H]1C[C@@H](C(C)=O)OC[C@]1(C)Br

- 1: C1-O2-C3-C4 84°; C4-C5-C6-C7 111°; O2 on C3 equatorial; C6 on C5 equatorial; C12 on C11 axial; Br13 on C11 equatorial, 0.00
- 2: C1-O2-C3-C4 82°; C4-C5-C6-C7 126°; O2 on C3 equatorial; C6 on C5 equatorial; C12 on C11 axial; Br13 on C11 equatorial, 0.04
- 3: C1-O2-C3-C4 85°; C4-C5-C6-C7 -72°; O2 on C3 equatorial; C6 on C5 equatorial; C12 on C11 axial; Br13 on C11 equatorial, 3.50
- 4: C1-O2-C3-C4 147°; C4-C5-C6-C7 -60°; O2 on C3 equatorial; C6 on C5 equatorial; C12 on C11 axial; Br13 on C11 equatorial, 4.03

## CO[C@H]1C[C@H](C(C)C)CC[C@H]2NCC[C@@H]21

- 1: C1-O2-C3-C4 78°; C4-C5-C6-C7 68°, 0.00
- 2: C1-O2-C3-C4 78°; C4-C5-C6-C7 -66°, 0.75
- 3: C1-O2-C3-C4 171°; C4-C5-C6-C7 -66°, 1.23
- 4: C1-O2-C3-C4 170°; C4-C5-C6-C7 69°, 2.34
- 5: C1-O2-C3-C4 -64°; C4-C5-C6-C7 70°, 3.49

## CO[C@H]1C[C@H](C(C)C)CC[C@@H]2NCC[C@H]21

- 1: C1-O2-C3-C4 76°; C4-C5-C6-C7 -59°, 0.00
- 2: C1-O2-C3-C4 78°; C4-C5-C6-C7 166°, 1.17
- 3: C1-O2-C3-C4 69°; C4-C5-C6-C7 52°, 1.58
- 4: C1-O2-C3-C4 156°; C4-C5-C6-C7 -68°, 2.46
- 5: C1-O2-C3-C4 -64°; C4-C5-C6-C7 59°, 4.38

## CO[C@H]1C[C@@H]([C@H](C)n2ncnn2)CN1

- 1: C1-O2-C3-C4 -178°; C4-C5-C6-C7 -69°; C5-C6-N8-N9 61°, 0.00
- 2: C1-O2-C3-C4 81°; C4-C5-C6-C7 -68°; C5-C6-N8-N9 62°, 0.75
- 3: C1-O2-C3-C4 179°; C4-C5-C6-C7 -68°; C5-C6-N8-N9 61°, 0.91
- 4: C1-O2-C3-C4 178°; C4-C5-C6-C7 -67°; C5-C6-N8-N9 -119°, 1.35
- 5: C1-O2-C3-C4 82°; C4-C5-C6-C7 -68°; C5-C6-N8-N9 -112°, 1.35

## CO[C@H]1C[C@H]([C@@H](CC[C@@H]2CCSC2)[Si](C)(C)C)N[C@@H]1O

- 1: C1-O2-C3-C4 80°; C4-C5-C6-C7 -64°; C5-C6-C7-C8 -162°; C6-C7-C8-C9 156°; C7-C8-C9-C10 61°, 0.00
- 2: C1-O2-C3-C4 167°; C4-C5-C6-C7 51°; C5-C6-C7-C8 -166°; C6-C7-C8-C9 -175°; C7-C8-C9-C10 -64°, 1.39
- 3: C1-O2-C3-C4 165°; C4-C5-C6-C7 79°; C5-C6-C7-C8 -68°; C6-C7-C8-C9 -61°; C7-C8-C9-C10 -60°, 1.43
- 4: C1-O2-C3-C4 166°; C4-C5-C6-C7 -44°; C5-C6-C7-C8 -63°; C6-C7-C8-C9 -55°; C7-C8-C9-C10 -54°, 1.69
- 5: C1-O2-C3-C4 79°; C4-C5-C6-C7 -178°; C5-C6-C7-C8 -143°; C6-C7-C8-C9 -174°; C7-C8-C9-C10 -65°, 3.10